One bond to hydrogen stretched or pressed: calculated positions (Å) and forces (kcal/mol/Å, ±0.2); atoms in the order of the SMILES, hydrogens last

molecule	bond	relaxed length (Å)	length (Å)	force on H, away from its neighbour (kcal/mol/Å)	energy above the relaxed shape (kcal/mol)
CCC(C)(C)N	C4–H13	1.090	1.309	-90.7	12.2
COC[C@@H](Br)CCN(C)C	C1–H12	1.095	0.964	142.4	8.2
CC(=O)[C@@H](O)/C=C\C1CCC1	C11–H25	1.086	0.999	87.3	3.5

# CCC(C)(C)N

19
positions, forces
C 0.801 0.622 1.818 0.0 0.4 0.8
C -0.312 -0.092 1.066 -0.2 0.2 0.1
C -0.206 -0.054 -0.469 5.2 4.8 2.8
C 1.089 -0.703 -0.941 59.6 40.5 22.8
C -1.395 -0.801 -1.056 0.5 -1.7 -1.4
N -0.238 1.307 -1.019 -0.5 0.1 -0.2
H 0.872 1.672 1.529 0.0 -0.4 0.0
H 1.770 0.158 1.640 -0.3 0.1 0.2
H 0.616 0.594 2.891 -0.3 0.0 -0.1
H -1.275 0.350 1.341 0.1 -0.1 -0.1
H -0.350 -1.137 1.384 0.0 -0.2 0.0
H 1.178 -1.716 -0.548 3.7 1.8 1.8
H 2.134 -0.021 -0.547 -71.8 -47.6 -28.3
H 1.107 -0.744 -2.029 3.9 2.8 1.2
H -1.347 -0.790 -2.143 -0.1 0.0 0.2
H -2.332 -0.330 -0.750 0.5 0.2 0.2
H -1.411 -1.835 -0.711 -0.1 -0.1 0.0
H 0.549 1.846 -0.677 0.0 -0.8 -0.1
H -1.076 1.787 -0.711 -0.2 -0.2 0.0

# COC[C@@H](Br)CCN(C)C

26
positions, forces
C -2.292 -3.082 0.867 -85.2 102.4 -19.1
O -1.556 -1.912 0.589 0.8 4.4 -1.3
C -0.703 -1.575 1.661 0.2 -0.7 -0.6
C 0.036 -0.315 1.264 -0.1 0.2 0.3
Br 1.074 0.257 2.821 -0.1 -0.1 0.0
C 0.943 -0.509 0.068 0.5 -0.3 0.2
C 1.542 0.786 -0.457 0.7 0.0 0.6
N 0.536 1.787 -0.773 -0.2 0.1 -0.5
C -0.294 1.380 -1.894 -0.7 0.3 0.6
C 1.178 3.055 -1.066 -0.1 0.1 -0.7
H -2.927 -3.278 0.008 -1.5 1.9 0.2
H -1.706 -3.834 1.007 87.5 -110.5 20.4
H -2.916 -2.955 1.756 -2.0 2.1 -0.5
H -1.283 -1.404 2.573 -0.2 0.2 0.3
H 0.010 -2.386 1.855 0.4 0.4 0.4
H -0.662 0.499 1.088 0.1 -0.2 0.0
H 1.750 -1.196 0.331 -0.1 0.2 0.0
H 0.349 -0.998 -0.704 -0.3 -0.2 -0.2
H 2.200 1.208 0.305 -0.3 -0.1 -0.5
H 2.166 0.560 -1.339 -0.2 0.1 0.0
H -0.995 2.179 -2.129 0.1 -0.2 0.0
H 0.302 1.166 -2.795 0.3 0.0 -0.2
H -0.871 0.492 -1.642 0.3 0.2 -0.2
H 1.852 2.990 -1.935 -0.4 0.1 0.4
H 0.421 3.809 -1.276 0.2 -0.2 0.1
H 1.759 3.379 -0.204 0.2 -0.1 0.3

# CC(=O)[C@@H](O)/C=C\C1CCC1

25
positions, forces
C 0.449 -0.127 2.596 -0.4 -0.4 -0.3
C -0.671 -1.119 2.469 -0.1 0.2 1.3
O -1.171 -1.672 3.426 0.5 0.4 -1.1
C -1.195 -1.434 1.070 0.3 -0.6 -0.2
O -2.217 -2.390 1.152 -0.1 -0.2 0.7
C -1.700 -0.186 0.403 -0.4 0.5 0.0
C -1.068 0.536 -0.527 -0.2 -0.6 0.4
C 0.270 0.284 -1.120 0.8 1.1 -0.2
C 1.357 1.386 -0.990 0.6 -0.1 0.6
C 1.818 1.039 -2.421 -0.7 1.7 0.7
C 0.428 0.413 -2.657 4.4 69.9 44.7
H 1.196 -0.287 1.820 0.1 0.0 -0.1
H 0.050 0.877 2.453 -0.1 0.1 0.0
H 0.897 -0.205 3.581 0.1 0.0 0.1
H -0.347 -1.844 0.510 -0.2 0.2 0.1
H -2.298 -2.600 2.095 0.0 0.1 -0.6
H -2.684 0.119 0.740 0.4 0.0 -0.1
H -1.576 1.419 -0.904 -0.2 0.4 -0.2
H 0.687 -0.670 -0.794 -0.1 -0.2 -0.1
H 2.074 1.300 -0.175 -0.1 0.2 0.1
H 0.892 2.372 -0.954 0.1 -0.2 -0.1
H 2.128 1.855 -3.069 0.0 -0.1 0.3
H 2.596 0.278 -2.409 0.4 -0.6 -0.1
H -0.274 1.151 -3.045 0.1 1.4 0.9
H 0.362 -0.422 -3.201 -5.1 -73.3 -47.1